A molecule relaxed and distorted, computed positions (Å). Atoms in the order of the SMILES, hydrogens last

**C=C(C)COOC**

Relaxed:
atom x y z
C1 -1.179 -1.444 0.650
C2 -0.453 -0.349 0.877
C3 -1.057 1.002 1.117
C4 1.046 -0.422 0.912
O5 1.664 0.346 -0.114
O6 1.449 -0.396 -1.346
C7 0.705 0.460 -2.188
H8 -2.260 -1.411 0.637
H9 -0.704 -2.400 0.479
H10 -0.822 1.351 2.124
H11 -0.647 1.736 0.423
H12 -2.139 0.977 1.005
H13 1.434 0.037 1.824
H14 1.395 -1.453 0.854
H15 0.631 -0.076 -3.132
H16 1.228 1.403 -2.339
H17 -0.292 0.641 -1.784

11.131 eV higher:
atom x y z
C1 -0.955 -1.577 0.709
C2 -0.239 -0.217 0.883
C3 -0.970 1.119 1.177
C4 0.999 -0.261 0.815
O5 1.750 0.371 -0.061
O6 1.448 -0.209 -1.469
C7 0.694 0.415 -2.143
H8 -2.274 -1.160 0.743
H9 -0.674 -2.264 0.568
H10 -0.870 1.369 2.155
H11 -0.686 1.674 0.396
H12 -2.197 1.011 0.881
H13 1.465 0.095 1.987
H14 1.334 -1.427 0.796
H15 0.549 -0.063 -3.236
H16 1.145 1.346 -2.303
H17 -0.305 0.770 -1.883